# Conformers of CC(=O)[C@]1(CC2CCCC2)[C@H](C(F)F)[N@@]1C(C)C, calculated (isolated molecules, atoms numbered as in the SMILES, hydrogens last, machine-learned potential, ±0.1 kcal/mol)

conformer,shape,relative energy (kcal/mol)
1,C1-C2-C4-C5 -66°; C2-C4-C5-C6 -55°; C4-C5-C6-C7 -62°; C4-C11-C12-F13 -150°; C11-N15-C16-C17 -82°,0.00
2,C1-C2-C4-C5 -59°; C2-C4-C5-C6 -73°; C4-C5-C6-C7 70°; C4-C11-C12-F13 90°; C11-N15-C16-C17 153°,1.06
3,C1-C2-C4-C5 -64°; C2-C4-C5-C6 -63°; C4-C5-C6-C7 -46°; C4-C11-C12-F13 93°; C11-N15-C16-C17 156°,2.14
4,C1-C2-C4-C5 -129°; C2-C4-C5-C6 69°; C4-C5-C6-C7 177°; C4-C11-C12-F13 98°; C11-N15-C16-C17 172°,2.86